Distorted molecules: calculated positions (Å), displacements from the relaxed shape (Å), forces (kJ/mol/Å, ±0.9) and work on the way back, half of force times distance (kJ/mol); atoms in the order of the SMILES, hydrogens last

C=CC[C@@H](C=C)OC/C=C\NC(C)=O:

atom x y z dx dy dz Fx Fy Fz work
C1 4.161 -1.170 0.032 0.020 -0.031 -0.081 -121.3 248.4 -5.3 4.8
C2 3.166 -0.983 0.856 0.053 -0.028 -0.084 -150.3 46.9 249.8 15.1
C3 2.387 0.254 1.095 0.061 -0.062 0.073 -153.7 169.9 -318.1 21.6
C4 0.873 0.006 0.593 0.004 -0.118 -0.002 31.3 449.8 280.0 26.8
C5 0.025 -0.774 1.512 -0.106 -0.010 -0.034 344.5 551.9 -14.7 20.8
C6 -0.456 -1.849 1.174 -0.028 0.073 -0.026 -304.1 -821.1 -392.9 20.6
O7 0.190 1.456 0.509 0.019 0.082 -0.095 68.1 -398.9 247.5 27.5
C8 0.482 2.233 -0.592 0.041 0.027 -0.071 -180.9 -138.6 54.7 7.5
C9 -0.089 1.654 -1.806 -0.009 -0.016 0.020 470.0 163.6 -526.9 8.7
C10 -1.114 0.915 -2.045 0.082 -0.035 -0.067 -395.6 -125.6 173.4 19.8
N11 -1.993 0.676 -0.902 0.028 0.128 0.033 -472.0 -356.3 -684.5 40.7
C12 -3.188 -0.222 -1.154 -0.048 -0.003 -0.013 276.3 87.7 -469.7 3.7
C13 -3.887 -0.571 0.101 0.012 -0.009 -0.014 -327.5 115.5 110.1 3.3
O14 -3.482 -0.577 -2.387 0.018 -0.011 -0.139 89.5 138.9 567.9 39.4
H15 4.590 -2.049 0.118 -0.086 0.027 0.041 222.3 -400.4 -22.0 15.4
H16 4.565 -0.439 -0.613 0.088 -0.089 -0.065 19.8 71.1 -55.3 0.5
H17 2.820 -1.746 1.571 0.020 0.022 -0.014 56.2 -21.8 -63.2 -0.8
H18 2.384 0.724 2.081 0.061 0.021 0.037 6.8 -52.9 2.1 0.3
H19 2.735 1.065 0.345 -0.062 -0.003 -0.043 -23.6 -106.2 122.4 1.7
H20 0.852 -0.377 -0.357 0.019 -0.070 0.053 6.1 -93.8 -226.0 2.6
H21 -0.081 -0.574 2.505 -0.158 -0.164 -0.066 19.8 138.3 245.2 21.0
H22 -0.863 -2.506 1.935 0.074 0.035 0.009 -40.0 -8.2 -29.0 1.8
H23 -0.411 -2.275 0.096 -0.028 0.008 -0.085 -5.5 73.9 188.3 7.6
H24 -0.137 3.024 -0.292 -0.100 -0.131 -0.015 -17.1 218.2 -24.2 13.3
H25 1.505 2.409 -0.578 -0.007 0.009 0.028 175.9 87.5 -75.6 1.3
H26 0.510 1.862 -2.848 0.029 -0.049 -0.130 -111.2 -30.8 257.0 17.6
H27 -1.547 0.561 -3.033 -0.014 -0.048 -0.087 75.6 43.4 157.9 8.4
H28 -1.835 0.716 0.012 -0.121 -0.033 0.008 184.2 68.7 405.7 10.7
H29 -3.312 -0.700 1.059 -0.074 -0.033 0.086 -21.3 71.8 -116.2 5.4
H30 -4.806 0.258 0.212 -0.191 0.026 -0.110 251.5 -173.1 6.7 26.6
H31 -4.494 -1.471 0.020 -0.048 0.013 0.071 26.2 -17.6 -44.7 2.3

Sum of the work: 396.1 kJ/mol. Energy above the relaxed shape: 415.6 kJ/mol

O=C(/C=C/[C@@H](O)Cl)CF:

atom x y z dx dy dz Fx Fy Fz work
O1 -0.230 -1.576 1.800 0.009 0.046 -0.010 -110.5 -276.2 137.7 7.5
C2 0.318 -0.576 1.516 0.012 0.011 0.031 51.8 253.1 -182.8 1.1
C3 0.031 0.082 0.206 -0.034 -0.011 0.015 69.8 113.6 -30.9 2.0
C4 -0.755 -0.488 -0.711 -0.014 -0.007 -0.007 52.5 72.7 -9.9 0.6
C5 -1.035 0.122 -2.059 0.012 0.013 -0.026 -109.2 -70.3 74.6 2.1
O6 -0.407 1.312 -2.209 -0.011 -0.003 -0.016 103.4 -8.6 173.8 1.9
Cl7 -0.543 -1.064 -3.327 -0.015 0.022 -0.023 5.2 -10.7 -12.4 0.0
C8 1.309 0.091 2.444 0.019 0.062 -0.015 -93.4 -250.9 152.8 9.8
F9 1.794 1.230 1.977 -0.019 0.010 -0.021 59.6 136.0 -31.0 -0.4
H10 0.522 1.047 0.004 -0.031 0.013 0.012 -34.2 -58.1 2.0 -0.2
H11 -1.206 -1.424 -0.481 0.003 0.007 -0.002 -35.1 -59.0 -5.9 0.3
H12 -2.128 0.220 -2.179 -0.006 0.029 0.011 36.6 -13.8 -10.4 0.4
H13 -0.614 1.676 -3.033 0.015 -0.002 0.017 -47.4 76.6 -177.0 1.9
H14 0.774 0.177 3.424 -0.007 -0.034 0.021 45.8 45.5 -65.5 1.6
H15 2.089 -0.671 2.621 -0.018 0.002 0.003 5.2 50.2 -15.3 0.0

Sum of the work: 28.7 kJ/mol. Energy above the relaxed shape: 27.7 kJ/mol

C#CCCN(C=O)Cc1ccco1:

atom x y z dx dy dz Fx Fy Fz work
C1 0.305 -2.633 2.638 0.000 0.000 0.000 -0.9 -0.1 4.7 0.0
C2 0.472 -2.679 1.445 0.000 0.000 0.000 0.0 0.3 -0.4 0.0
C3 0.675 -2.698 -0.002 0.000 0.000 0.000 1.2 -1.3 0.6 0.0
C4 0.622 -1.298 -0.615 0.000 0.000 0.000 0.7 -1.4 -0.9 0.0
N5 -0.670 -0.664 -0.419 0.000 0.000 0.000 4.8 5.1 -0.1 0.0
C6 -1.704 -1.041 -1.208 0.000 0.000 0.000 -1.1 -0.3 -2.7 0.0
O7 -1.628 -1.893 -2.073 0.000 0.000 0.000 0.3 1.6 1.6 0.0
C8 -0.818 0.378 0.571 0.000 0.000 0.000 -4.4 12.6 19.2 0.0
C9 -0.176 1.648 0.124 0.000 0.000 0.000 10.4 93.3 149.8 0.0
C10 0.258 2.094 -1.080 0.000 0.000 0.000 -9.8 17.4 87.0 0.0
C11 0.771 3.415 -0.853 0.000 0.000 0.000 0.2 9.5 14.0 0.0
C12 0.606 3.660 0.468 0.000 0.000 0.000 50.5 135.2 33.5 0.0
O13 0.052 2.683 1.181 0.022 0.094 0.096 -70.9 -304.8 -283.6 28.7
H14 0.159 -2.612 3.690 0.000 0.000 0.000 0.6 0.1 -3.8 0.0
H15 -0.089 -3.314 -0.476 0.000 0.000 0.000 0.1 0.3 0.0 0.0
H16 1.644 -3.147 -0.228 0.000 0.000 0.000 -1.1 0.9 0.2 0.0
H17 1.381 -0.655 -0.173 0.000 0.000 0.000 0.5 0.4 0.5 0.0
H18 0.808 -1.379 -1.685 0.000 0.000 0.000 -0.2 -0.2 -0.6 0.0
H19 -2.632 -0.495 -0.988 0.000 0.000 0.000 -0.6 0.4 0.7 0.0
H20 -0.382 0.054 1.517 0.000 0.000 0.000 -0.7 -2.5 0.4 0.0
H21 -1.884 0.532 0.746 0.000 0.000 0.000 0.9 -2.2 0.7 0.0
H22 0.217 1.553 -2.009 0.000 0.000 0.000 -2.7 -4.0 5.2 0.0
H23 1.202 4.084 -1.576 0.000 0.000 0.000 0.0 1.3 3.8 0.0
H24 0.833 4.497 1.099 0.000 0.000 0.000 22.0 38.5 -29.8 0.0

Sum of the work: 28.7 kJ/mol. Energy above the relaxed shape: 32.1 kJ/mol

C#CCCC1CCC1:

atom x y z dx dy dz Fx Fy Fz work
C1 -2.370 0.589 2.431 0.052 -0.001 -0.041 -157.5 -208.3 818.3 20.8
C2 -2.200 0.890 1.366 -0.056 0.073 0.046 257.0 211.7 -989.4 22.2
C3 -1.758 1.094 0.004 0.014 -0.006 0.069 -58.4 84.6 -102.0 4.2
C4 -0.253 1.236 -0.228 0.005 0.002 0.025 4.3 -45.0 -36.5 0.5
C5 0.512 -0.044 0.100 0.027 -0.002 0.032 -88.7 207.4 -280.2 5.9
C6 0.265 -1.191 -0.798 -0.010 0.082 0.050 -72.7 -279.6 -292.9 18.4
C7 1.751 -1.593 -0.672 -0.024 0.003 0.000 27.5 -273.1 -201.7 0.7
C8 1.931 -0.226 -0.329 -0.062 -0.100 -0.077 485.9 584.8 375.8 58.8
H9 -2.636 0.380 3.379 0.040 -0.012 -0.104 -51.1 -54.8 229.0 12.6
H10 -2.139 0.304 -0.632 0.008 0.007 0.071 -15.0 -34.3 -5.1 0.4
H11 -2.261 2.002 -0.358 0.009 -0.014 0.026 19.3 -10.0 -7.3 -0.1
H12 0.068 2.046 0.382 -0.045 -0.003 0.008 55.2 70.9 52.7 1.1
H13 -0.059 1.528 -1.288 0.003 0.019 0.004 -22.5 -30.0 67.6 0.2
H14 0.344 -0.338 1.055 0.034 -0.010 -0.052 -29.0 -68.5 299.0 7.9
H15 -0.433 -1.989 -0.624 0.020 0.035 -0.078 -61.3 -17.8 69.8 3.6
H16 0.079 -0.972 -1.882 0.019 -0.016 -0.012 15.9 56.7 84.9 0.8
H17 2.314 -1.970 -1.576 -0.007 -0.004 -0.040 -74.7 25.7 90.2 1.6
H18 1.930 -2.261 0.151 -0.005 0.012 -0.015 -1.4 -33.1 33.9 0.4
H19 2.739 0.139 0.550 0.039 0.055 0.002 -162.1 -131.0 -182.6 6.9
H20 2.287 0.481 -1.101 0.051 -0.014 0.014 -70.7 -56.3 -23.3 1.6

Sum of the work: 168.7 kJ/mol. Energy above the relaxed shape: 168.1 kJ/mol